Bond dissociation enthalpy by substituent (computed, isolated molecules, 298.15 K, ±0.6 kcal/mol)

| substituent | molecule | product | bond dissociation enthalpy (kcal/mol) |
| --- | --- | --- | --- |
| 4-cyanophenyl | N#Cc1ccc(-c2cc(N)n[nH]2)cc1 | N#Cc1ccc(C2=CC(N)=N[N]2)cc1 + [H] | 89.3 |
| bromo | Nc1cc(Br)[nH]n1 | NC1=N[N]C(Br)=C1 + [H] | 91.2 |
| benzyl | Nc1cc(Cc2ccccc2)[nH]n1 | NC1=N[N]C(Cc2ccccc2)=C1 + [H] | 91.5 |
| 4-methoxyphenyl | COc1ccc(-c2cc(N)n[nH]2)cc1 | COc1ccc(C2=CC(N)=N[N]2)cc1 + [H] | 89.1 |
| chloro | Nc1cc(Cl)[nH]n1 | NC1=N[N]C(Cl)=C1 + [H] | 90.8 |
| methylthio | CSc1cc(N)n[nH]1 | CSC1=CC(N)=N[N]1 + [H] | 89.2 |
| fluoro | Nc1cc(F)[nH]n1 | NC1=N[N]C(F)=C1 + [H] | 88.8 |
| tert-butyl | CC(C)(C)c1cc(N)n[nH]1 | CC(C)(C)C1=CC(N)=N[N]1 + [H] | 90.8 |
| phenyl | Nc1cc(-c2ccccc2)[nH]n1 | NC1=N[N]C(c2ccccc2)=C1 + [H] | 89.8 |
| formyl | Nc1cc(C=O)[nH]n1 | NC1=N[N]C(C=O)=C1 + [H] | 94.0 |
| cyano | N#Cc1cc(N)n[nH]1 | N#CC1=CC(N)=N[N]1 + [H] | 92.4 |
| methylsulfonyl | CS(=O)(=O)c1cc(N)n[nH]1 | CS(=O)(=O)C1=CC(N)=N[N]1 + [H] | 93.7 |
| hydroxy | Nc1cc(O)[nH]n1 | NC1=N[N]C(O)=C1 + [H] | 85.0 |
| hydroxymethyl | Nc1cc(CO)[nH]n1 | NC1=N[N]C(CO)=C1 + [H] | 92.5 |
| vinyl | C=Cc1cc(N)n[nH]1 | C=CC1=CC(N)=N[N]1 + [H] | 89.9 |
| dimethylamino | CN(C)c1cc(N)n[nH]1 | CN(C)C1=CC(N)=N[N]1 + [H] | 82.1 |
| H | Nc1cc[nH]n1 | NC1=N[N]C=C1 + [H] | 93.3 |
| acetamido | CC(=O)Nc1cc(N)n[nH]1 | CC(=O)NC1=CC(N)=N[N]1 + [H] | 87.4 |
| aminomethyl | NCc1cc(N)n[nH]1 | NCC1=CC(N)=N[N]1 + [H] | 92.6 |
| 4-fluorophenyl | Nc1cc(-c2ccc(F)cc2)[nH]n1 | NC1=N[N]C(c2ccc(F)cc2)=C1 + [H] | 89.3 |